# Reaction thermochemistry, computed (isolated molecules, 298.15 K, ±3 kJ/mol)

reaction,reaction enthalpy (kJ/mol)
CS(=O)(=O)C(O)C(=O)OCC(=O)O ⇌ COC(=O)C(O)S(C)(=O)=O + O=C=O,-35.2
CS(=O)(=O)C(O)C(=O)OCC(=O)O + ClCl ⇌ CS(=O)(=O)C(O)C(=O)OC(Cl)C(=O)O + Cl,-91.1